**Bond lengths and angles (calculated, gas phase, atoms numbered as in the SMILES, hydrogens last)**

CCC[Si](C)(C)[C@]1(OCC)SC[C@@](S)(OC(F)(F)F)C[C@H]1F

bond: length (Å)
C1-C2: 1.522
C2-C3: 1.532
C3-Si4: 1.880
Si4-C5: 1.867
Si4-C6: 1.865
Si4-C7: 1.942
C7-O8: 1.417
O8-C9: 1.420
C9-C10: 1.509
C7-S11: 1.829
S11-C12: 1.802
C12-C13: 1.526
C13-S14: 1.823
C13-O15: 1.452
O15-C16: 1.340
C16-F17: 1.339
C16-F18: 1.322
C16-F19: 1.337
C13-C20: 1.525
C20-C21: 1.519
C21-F22: 1.397
C21-C7: 1.526

angle: value (degrees)
C1-C2-C3: 112.1
C2-C3-Si4: 116.2
C3-Si4-C5: 109.5
C3-Si4-C6: 110.8
C3-Si4-C7: 111.3
C5-Si4-C6: 110.2
C5-Si4-C7: 107.7
C6-Si4-C7: 107.4
Si4-C7-O8: 114.4
Si4-C7-S11: 108.6
Si4-C7-C21: 109.9
O8-C7-S11: 112.2
O8-C7-C21: 105.5
S11-C7-C21: 105.9

CCC[Si](C)(C)[C@H]1CCCC[C@H]1/N=N/c1cccc(F)c1B(O)O

bond: length (Å)
C1-C2: 1.523
C2-C3: 1.530
C3-Si4: 1.879
Si4-C5: 1.873
Si4-C6: 1.873
Si4-C7: 1.910
C7-C8: 1.537
C8-C9: 1.524
C9-C10: 1.524
C10-C11: 1.525
C11-C12: 1.523
C12-N13: 1.463
N13=N14: 1.243
N14-C15: 1.434
C15:C16: 1.392
C16:C17: 1.386
C17:C18: 1.388
C18:C19: 1.385
C19-F20: 1.337
C19:C21: 1.396
C21-B22: 1.588
B22-O23: 1.357
B22-O24: 1.360
C12-C7: 1.540
C21:C15: 1.409

angle: value (degrees)
C1-C2-C3: 112.0
C2-C3-Si4: 115.3
C3-Si4-C5: 109.4
C3-Si4-C6: 108.0
C3-Si4-C7: 108.4
C5-Si4-C6: 108.4
C5-Si4-C7: 106.8
C6-Si4-C7: 115.7
Si4-C7-C8: 115.3
Si4-C7-C12: 117.0
C8-C7-C12: 108.8
C7-C8-C9: 112.4
C8-C9-C10: 110.4
C9-C10-C11: 110.9

CCC[Si](C)(C)[C@H]1CCCC[C@H]1/N=N\c1cccc(F)c1B(O)O

bond: length (Å)
C1-C2: 1.523
C2-C3: 1.533
C3-Si4: 1.892
Si4-C5: 1.873
Si4-C6: 1.873
Si4-C7: 1.911
C7-C8: 1.537
C8-C9: 1.523
C9-C10: 1.524
C10-C11: 1.524
C11-C12: 1.529
C12-N13: 1.472
N13=N14: 1.242
N14-C15: 1.443
C15:C16: 1.391
C16:C17: 1.389
C17:C18: 1.389
C18:C19: 1.384
C19-F20: 1.344
C19:C21: 1.389
C21-B22: 1.572
B22-O23: 1.364
B22-O24: 1.359
C12-C7: 1.539
C21:C15: 1.401

angle: value (degrees)
C1-C2-C3: 114.0
C2-C3-Si4: 117.0
C3-Si4-C5: 107.5
C3-Si4-C6: 106.4
C3-Si4-C7: 110.4
C5-Si4-C6: 108.3
C5-Si4-C7: 108.8
C6-Si4-C7: 115.2
Si4-C7-C8: 115.3
Si4-C7-C12: 116.5
C8-C7-C12: 108.3
C7-C8-C9: 112.2
C8-C9-C10: 110.2
C9-C10-C11: 111.1

CCC[Si](C)(C)[C@H]1CCCC[C@@H]1/N=N/c1cccc(F)c1B(O)O

bond: length (Å)
C1-C2: 1.523
C2-C3: 1.532
C3-Si4: 1.883
Si4-C5: 1.871
Si4-C6: 1.875
Si4-C7: 1.902
C7-C8: 1.539
C8-C9: 1.525
C9-C10: 1.522
C10-C11: 1.523
C11-C12: 1.528
C12-N13: 1.461
N13=N14: 1.243
N14-C15: 1.436
C15:C16: 1.392
C16:C17: 1.386
C17:C18: 1.388
C18:C19: 1.385
C19-F20: 1.337
C19:C21: 1.396
C21-B22: 1.588
B22-O23: 1.359
B22-O24: 1.357
C12-C7: 1.537
C21:C15: 1.410

angle: value (degrees)
C1-C2-C3: 113.6
C2-C3-Si4: 119.0
C3-Si4-C5: 107.6
C3-Si4-C6: 110.5
C3-Si4-C7: 113.5
C5-Si4-C6: 108.0
C5-Si4-C7: 109.6
C6-Si4-C7: 107.6
Si4-C7-C8: 110.1
Si4-C7-C12: 114.7
C8-C7-C12: 109.1
C7-C8-C9: 112.6
C8-C9-C10: 110.8
C9-C10-C11: 110.6

CCC[Si](C)(C)c1ccc(CC[Si](C)(C)C)cn1

bond: length (Å)
C1-C2: 1.523
C2-C3: 1.530
C3-Si4: 1.870
Si4-C5: 1.865
Si4-C6: 1.871
Si4-C7: 1.883
C7:C8: 1.394
C8:C9: 1.391
C9:C10: 1.388
C10-C11: 1.504
C11-C12: 1.539
C12-Si13: 1.886
Si13-C14: 1.870
Si13-C15: 1.870
Si13-C16: 1.871
C10:C17: 1.399
C17:N18: 1.330
N18:C7: 1.354

angle: value (degrees)
C1-C2-C3: 112.6
C2-C3-Si4: 114.3
C3-Si4-C5: 110.6
C3-Si4-C6: 110.9
C3-Si4-C7: 107.0
C5-Si4-C6: 110.6
C5-Si4-C7: 108.9
C6-Si4-C7: 108.8
Si4-C7-C8: 124.8
Si4-C7-N18: 114.2
C8-C7-N18: 120.9
C7-C8-C9: 119.8
C8-C9-C10: 119.4
C9-C10-C11: 122.6

CCC[Si](C)(C)c1ccn[nH]1

bond: length (Å)
C1-C2: 1.523
C2-C3: 1.530
C3-Si4: 1.869
Si4-C5: 1.870
Si4-C6: 1.864
Si4-C7: 1.866
C7:C8: 1.388
C8:C9: 1.406
C9:N10: 1.330
N10:N11: 1.341
N11:C7: 1.361

angle: value (degrees)
C1-C2-C3: 112.5
C2-C3-Si4: 114.6
C3-Si4-C5: 111.0
C3-Si4-C6: 110.3
C3-Si4-C7: 108.2
C5-Si4-C6: 110.4
C5-Si4-C7: 107.3
C6-Si4-C7: 109.5
Si4-C7-C8: 131.8
Si4-C7-N11: 124.0
C8-C7-N11: 104.3
C7-C8-C9: 105.7
C8-C9-N10: 111.6
C9-N10-N11: 103.9